**Tautomeric equilibria (computed, isolated molecules, 298.15 K, ±3 kJ/mol)**

| tautomer A | tautomer B | ΔH (A to B) (kJ/mol) | ΔG (A to B) (kJ/mol) |
| --- | --- | --- | --- |
| COC(=O)C(C=CO)C[SiH3] | COC(=O)C(C[SiH3])CC=O | -43.9 | -44.5 |
| COC(O)=C(C[SiH3])CC=O | COC(=O)C(C[SiH3])CC=O | -99.6 | -100.2 |
| COC(O)=C(C=CO)C[SiH3] | COC(=O)C(C[SiH3])CC=O | -125.0 | -124.9 |
| CC(C)(CC(F)(F)F)c1n[nH]cc1S | CC(C)(CC(F)(F)F)c1[nH]ncc1S | 0.7 | 0.6 |
| CC(C)(CC(F)(F)F)C1=NNCC1=S | CC(C)(CC(F)(F)F)c1[nH]ncc1S | -76.9 | -77.8 |
| CC(C)(CC(F)(F)F)C1NN=CC1=S | CC(C)(CC(F)(F)F)c1[nH]ncc1S | -83.5 | -85.2 |
| CC(C)(CC(F)(F)F)C1N=NCC1=S | CC(C)(CC(F)(F)F)c1[nH]ncc1S | -124.3 | -124.9 |